Acidities of CS(=O)(=O)C=CC=NC(F)(F)F, calculated (gas phase, 298.15 K, from a machine-learned potential, ±2 kJ/mol)

| ion formed | atom | deprotonation enthalpy (kJ/mol) |
| --- | --- | --- |
| [CH2-]S(=O)(=O)C=CC=NC(F)(F)F | C | 1459.9 |